Computed positions (Å) and forces (eV/Å, ±0.009), distorted molecules. Atoms in the order of the SMILES, hydrogens last

**CC(=O)Cc1cccs1**

Energy above the relaxed shape: 1.650 eV

atom x y z Fx Fy Fz
C1 1.612 0.959 1.399 -3.155 -2.236 0.936
C2 1.882 -0.449 0.728 3.617 2.558 0.119
O3 3.099 -0.748 0.699 -3.107 -0.567 -0.350
C4 0.728 -1.292 0.205 2.719 -3.730 -1.226
C5 -0.410 -0.768 -0.564 2.698 1.374 -1.087
C6 -1.534 -0.263 -0.080 -2.171 -0.465 1.339
C7 -2.299 0.464 -1.011 -1.244 0.988 -1.439
C8 -1.654 0.696 -2.211 1.631 -1.678 2.251
S9 -0.077 -0.106 -2.146 -0.981 0.158 -0.136
H10 1.044 1.579 0.611 0.989 -0.519 1.566
H11 0.792 0.614 2.305 2.050 1.481 -2.318
H12 2.540 1.367 1.877 -1.041 -0.320 -0.852
H13 0.432 -1.729 1.129 -0.956 -0.530 0.816
H14 1.241 -2.281 -0.361 -1.145 2.724 1.305
H15 -1.845 -0.524 0.932 -0.140 0.270 -0.274
H16 -3.355 0.764 -0.909 0.805 -0.049 0.349
H17 -1.918 1.238 -3.063 -0.566 0.542 -1.001

**N#Cc1ccc(CC(=O)/C=C/CF)cc1**

Energy above the relaxed shape: 0.515 eV

atom x y z Fx Fy Fz
N1 -4.315 -0.684 3.519 -2.797 -1.083 3.664
C2 -3.648 -0.423 2.657 2.768 1.174 -3.646
C3 -2.811 -0.106 1.535 0.382 -0.358 -0.273
C4 -2.520 -1.107 0.607 0.099 -0.261 -1.470
C5 -1.725 -0.792 -0.543 -0.219 0.345 1.538
C6 -1.171 0.483 -0.681 -0.612 -0.814 0.503
C7 -0.263 0.819 -1.815 0.742 -0.281 -1.191
C8 1.188 1.025 -1.316 -0.015 3.508 0.079
O9 1.653 2.202 -1.255 -1.017 -3.253 -0.190
C10 1.910 -0.159 -0.831 -3.323 -1.371 -1.432
C11 3.093 -0.066 -0.335 3.000 0.956 1.252
C12 3.904 -1.192 0.176 -0.188 -0.923 -1.303
F13 3.240 -2.412 -0.019 0.130 0.458 0.268
C14 -1.467 1.427 0.307 1.415 1.640 -0.953
C15 -2.244 1.178 1.384 -1.207 -1.357 0.698
H16 -2.967 -2.120 0.671 0.396 0.885 0.198
H17 -1.459 -1.544 -1.259 -0.175 -0.356 -0.206
H18 -0.594 1.744 -2.332 0.329 -0.543 0.342
H19 -0.258 -0.032 -2.560 -0.057 0.872 0.719
H20 1.382 -1.143 -0.930 0.631 1.025 0.188
H21 3.566 0.931 -0.279 -0.267 -0.536 0.004
H22 4.833 -1.280 -0.393 0.030 0.180 0.133
H23 4.130 -1.092 1.211 0.122 0.077 0.860
H24 -1.006 2.423 0.216 -0.273 -0.485 -0.023
H25 -2.492 1.909 2.120 0.106 0.500 0.236

**CC(=O)O/C=N/OC(=O)CCC#N**

Energy above the relaxed shape: 0.501 eV

atom x y z Fx Fy Fz
C1 3.700 1.972 -2.125 -1.585 1.430 -0.196
C2 2.316 2.455 -1.615 3.915 -7.601 -0.080
O3 1.875 3.488 -1.582 -2.684 5.853 0.146
O4 1.654 1.258 -1.104 0.888 1.420 -0.664
C5 0.466 1.518 -0.560 -0.530 -0.443 0.148
N6 -0.126 0.500 -0.075 -0.186 0.319 0.076
O7 -1.371 0.932 0.443 0.158 -0.026 -0.041
C8 -2.099 -0.079 0.981 -0.389 -0.053 0.050
O9 -3.179 0.205 1.410 -0.205 -0.017 0.185
C10 -1.528 -1.468 0.973 0.458 0.181 2.534
C11 -2.488 -2.462 1.674 1.365 0.770 0.733
C12 -1.910 -3.809 1.731 -1.013 2.301 -0.106
N13 -1.418 -4.834 1.777 0.917 -2.010 0.073
H14 3.544 1.211 -2.865 -0.072 -0.298 -0.390
H15 4.274 1.552 -1.336 0.334 -0.237 0.757
H16 4.184 2.847 -2.550 0.149 -0.184 -0.027
H17 0.099 2.542 -0.600 -0.083 -0.252 0.160
H18 -0.550 -1.452 1.517 -0.715 -0.005 -0.529
H19 -1.317 -1.731 -0.007 0.433 -0.661 -1.828
H20 -3.414 -2.463 1.181 -1.239 -0.193 -0.675
H21 -2.679 -2.091 2.693 0.084 -0.295 -0.330

**C=C(C)[C@H]1CC[C@@H](C(N)=O)C1=O**

Energy above the relaxed shape: 10.302 eV

atom x y z Fx Fy Fz
C1 -0.802 2.785 -1.564 4.537 0.620 -0.097
C2 -0.052 1.776 -1.074 -11.111 -0.352 -0.136
C3 1.188 1.481 -1.169 11.306 2.235 -6.566
C4 -0.778 0.488 -0.420 -5.584 6.062 -0.234
C5 -1.100 -0.817 -1.025 13.246 -0.756 10.056
C6 -1.296 -1.747 0.085 4.057 1.155 0.088
C7 -0.325 -1.120 1.173 -7.835 -5.319 2.115
C8 0.874 -1.873 1.263 6.754 -5.747 -1.839
N9 1.707 -1.454 2.203 0.386 4.719 4.125
O10 1.355 -2.965 0.618 -3.596 4.669 1.614
C11 -0.378 0.270 0.939 5.769 2.912 7.033
O12 0.317 0.920 1.984 -3.989 -1.197 -5.998
H13 -0.336 3.722 -1.976 -0.314 -1.290 0.284
H14 -1.766 2.834 -1.326 -3.883 0.118 0.622
H15 1.645 1.387 -0.295 2.144 -0.663 3.911
H16 1.853 2.642 -1.675 -1.648 -3.404 1.246
H17 1.541 0.643 -1.845 -0.695 0.871 0.645
H18 -2.010 0.903 -0.302 2.882 -0.475 0.270
H19 -1.423 -0.831 -1.823 -7.137 -0.181 -13.407
H20 0.102 -1.115 -1.396 -2.544 0.298 0.654
H21 -2.263 -1.771 0.227 -5.016 -0.026 2.149
H22 -0.962 -2.714 -0.052 0.654 -2.009 -0.838
H23 -0.963 -1.523 2.259 2.046 1.674 -2.572
H24 1.556 -0.544 2.800 -1.002 -2.199 -1.988
H25 2.693 -1.513 2.315 0.573 -1.716 -1.138

**CS(=O)(=O)N(CC(=O)O)C(=O)O**

Energy above the relaxed shape: 11.386 eV

atom x y z Fx Fy Fz
C1 2.076 0.122 0.427 9.142 -9.518 1.121
S2 1.046 0.388 1.505 -9.102 -3.195 2.187
O3 1.198 1.668 1.943 0.703 3.718 3.282
O4 0.546 -0.800 2.249 1.778 3.663 -2.072
N5 -0.261 0.724 0.178 -3.732 -18.700 18.789
C6 -1.625 -0.278 0.171 12.128 -7.518 3.971
C7 -1.225 -1.495 -0.732 -0.977 -1.527 1.507
O8 -0.114 -1.769 -1.138 -2.589 0.473 0.302
O9 -2.386 -2.547 -0.628 4.601 0.590 -2.687
C10 -0.527 1.371 -0.690 3.350 12.479 -11.359
O11 -1.260 1.578 -1.530 -9.390 -0.342 -6.077
O12 0.552 2.089 -0.816 5.791 7.530 -2.554
H13 3.160 -0.395 1.106 -2.866 2.082 -1.754
H14 2.353 0.561 -0.362 1.963 6.001 -4.791
H15 2.041 -0.758 -0.191 -1.554 -1.654 0.686
H16 -1.721 -0.952 1.235 0.813 2.059 -2.453
H17 -2.479 0.023 0.102 -9.091 4.550 -1.622
H18 -1.937 -3.282 -1.229 -1.561 1.937 1.848
H19 0.345 2.907 -1.425 0.594 -2.631 1.680

**BrC=C=Cc1ccncc1**

Energy above the relaxed shape: 4.127 eV

atom x y z Fx Fy Fz
Br1 -2.988 3.097 -1.715 1.236 -1.424 -0.284
C2 -1.723 1.587 -2.235 -7.895 1.264 -6.615
C3 -0.676 1.245 -1.754 7.644 -1.230 5.353
C4 0.431 1.077 -0.999 -1.969 -2.453 0.513
C5 0.536 0.014 0.094 -2.919 0.907 -0.841
C6 1.704 -0.318 0.680 -1.451 5.306 -5.957
C7 1.684 -1.182 1.609 11.742 -1.409 3.217
N8 0.769 -1.793 1.980 -11.360 -6.632 4.895
C9 -0.545 -1.487 1.518 2.072 -9.526 10.076
C10 -0.669 -0.667 0.652 -1.759 9.833 -9.863
H11 -2.007 1.069 -3.293 0.050 1.553 2.653
H12 1.315 1.572 -1.261 1.128 0.705 -0.304
H13 2.545 0.035 0.239 2.654 1.218 -0.738
H14 2.721 -1.533 2.074 -1.649 0.921 -0.863
H15 -1.373 -2.075 2.075 1.517 1.151 -1.253
H16 -1.680 -0.355 0.300 0.958 -0.184 0.013

**Cc1ccc(C/C(CO)=N\O)cc1**

Energy above the relaxed shape: 4.019 eV

atom x y z Fx Fy Fz
C1 -3.797 -1.425 0.580 0.035 -0.580 -0.351
C2 -2.381 -0.926 0.188 -2.784 -0.691 -0.627
C3 -1.679 -1.615 -0.762 2.694 5.038 1.697
C4 -0.504 -0.979 -1.209 -0.101 -6.828 -3.738
C5 -0.080 0.143 -0.710 7.242 2.224 -3.575
C6 1.310 0.851 -1.242 -2.042 -5.833 1.734
C7 2.202 0.957 -0.074 1.121 -4.510 -0.920
C8 2.859 -0.395 0.399 5.531 2.825 -1.301
O9 3.832 -0.185 1.637 -2.680 -1.064 -2.884
N10 2.627 1.978 0.472 -0.685 1.905 1.726
O11 1.728 3.045 0.166 2.219 2.323 1.567
C12 -0.719 0.757 0.213 -0.194 6.808 4.516
C13 -1.880 0.295 0.570 -7.291 0.601 4.983
H14 -3.745 -2.494 0.784 0.219 -0.219 -0.208
H15 -4.077 -1.048 1.560 -0.332 0.577 -0.216
H16 -4.653 -1.360 -0.194 1.602 0.542 1.136
H17 -2.014 -2.440 -1.141 -1.643 -4.749 -2.152
H18 0.116 -1.629 -1.992 -1.197 1.843 1.546
H19 1.628 0.006 -1.928 0.346 1.549 0.457
H20 1.042 1.717 -1.678 -0.448 2.829 -1.591
H21 2.190 -1.155 0.580 -1.484 -1.498 0.549
H22 3.623 -0.675 -0.498 -1.915 0.250 2.030
H23 3.710 0.755 1.678 0.304 1.048 0.584
H24 2.176 3.726 0.774 -1.422 -1.085 -1.655
H25 -0.434 1.762 0.702 0.064 -1.678 -1.190
H26 -2.703 0.923 1.337 2.840 -1.627 -2.115

**Fc1ccc([C@H]2CCC=C[C@@H]2Br)cc1**

Energy above the relaxed shape: 2.083 eV

atom x y z Fx Fy Fz
F1 1.660 3.235 3.566 -1.120 -0.059 -0.866
C2 1.063 2.451 2.596 3.067 -1.115 0.966
C3 1.643 1.172 2.525 -6.460 0.756 -6.878
C4 1.119 0.276 1.455 -1.480 9.144 2.683
C5 0.169 0.829 0.567 0.871 -2.103 2.349
C6 -0.407 -0.035 -0.413 -0.929 -2.172 -4.769
C7 0.708 -0.584 -1.422 -1.943 0.980 -0.754
C8 0.041 -1.338 -2.638 2.598 0.461 1.261
C9 -0.878 -2.347 -2.125 -1.680 -0.232 -0.481
C10 -1.508 -2.337 -0.953 0.973 0.398 0.644
C11 -1.141 -1.295 0.084 -0.585 0.367 -0.035
Br12 -2.855 -0.678 0.875 0.263 -0.193 0.198
C13 -0.372 2.040 0.816 -1.844 2.098 -3.532
C14 0.188 2.929 1.661 -0.992 3.138 2.665
H15 2.219 0.840 3.206 4.248 -2.117 4.583
H16 1.520 -0.581 1.353 2.583 -6.140 -0.778
H17 -1.114 0.485 -1.132 0.549 -0.195 1.139
H18 1.273 0.279 -1.771 0.158 -0.092 0.026
H19 1.323 -1.219 -0.850 1.050 -0.972 0.403
H20 -0.401 -0.605 -3.293 -0.430 0.138 -0.283
H21 0.842 -1.854 -3.223 -0.523 0.483 0.357
H22 -1.238 -3.060 -2.832 0.056 -0.694 -0.415
H23 -2.169 -3.166 -0.685 0.123 0.558 0.060
H24 -0.546 -1.733 0.873 -0.210 -0.168 0.509
H25 -1.132 2.437 0.046 1.041 -0.746 1.485
H26 -0.219 3.979 1.831 0.618 -1.524 -0.536